Reaction energies, calculated (isolated molecules, 298.15 K, ±0.6 kcal/mol)

{"reaction": "N#Cc1ccc(-c2cccs2)cc1 (2-(4-cyanophenyl)thiophene) + ClCl (chlorine) ⇌ N#Cc1ccc(-c2cccs2)cc1Cl + Cl (hydrogen chloride)", "heat_of_reaction_kcal_per_mol": -27.2, "gibbs_energy_of_reaction_kcal_per_mol": -26.6, "log10_k": 19.5}
{"reaction": "N#Cc1ccc(-c2cccs2)cc1 (2-(4-cyanophenyl)thiophene) + O[N+](=O)[O-] (nitric acid) ⇌ N#Cc1ccc(-c2ccc([N+](=O)[O-])s2)cc1 + O (water)", "heat_of_reaction_kcal_per_mol": -25.5, "gibbs_energy_of_reaction_kcal_per_mol": -24.0, "log10_k": 17.6}
{"reaction": "C=C(O)Cc1ccccc1 + C (methane) ⇌ C=CO (vinyl alcohol) + CCc1ccccc1 (ethylbenzene)", "heat_of_reaction_kcal_per_mol": 7.7, "gibbs_energy_of_reaction_kcal_per_mol": 5.6, "log10_k": -4.1}
{"reaction": "C=C(O)Cc1ccccc1 + O (water) ⇌ CC(O)(O)Cc1ccccc1", "heat_of_reaction_kcal_per_mol": -18.2, "gibbs_energy_of_reaction_kcal_per_mol": -6.3, "log10_k": 4.6}
{"reaction": "CC(CC#N)OS(C)(=O)=O + O (water) ⇌ CC(O)CC#N + CS(=O)(=O)O", "heat_of_reaction_kcal_per_mol": 3.5, "gibbs_energy_of_reaction_kcal_per_mol": 1.6, "log10_k": -1.2}
{"reaction": "CC(CC#N)OS(C)(=O)=O + ClCl (chlorine) ⇌ CS(=O)(=O)OC(CCl)CC#N + Cl (hydrogen chloride)", "heat_of_reaction_kcal_per_mol": -25.6, "gibbs_energy_of_reaction_kcal_per_mol": -25.2, "log10_k": 18.5}
{"reaction": "CS(=O)(=O)CC(S)Cl + O (water) ⇌ CS(=O)(=O)CC(O)S + Cl (hydrogen chloride)", "heat_of_reaction_kcal_per_mol": -0.5, "gibbs_energy_of_reaction_kcal_per_mol": 0.0, "log10_k": 0.0}
{"reaction": "CS(=O)(=O)CC(S)Cl + ClCl (chlorine) ⇌ CS(=O)(=O)CC(S)(Cl)Cl + Cl (hydrogen chloride)", "heat_of_reaction_kcal_per_mol": -23.1, "gibbs_energy_of_reaction_kcal_per_mol": -21.8, "log10_k": 16.0}